**Conformers (computed, gas phase, atoms numbered as in the SMILES, hydrogens last, from a machine-learned potential, ±0.1 kcal/mol)**

**O=C(O)c1cncc(NS(=O)(=O)C2CCCCC2)n1**

conformer	shape	energy above the lowest (kcal/mol)
1	O1-C2-O3-H20 180°; O1-C2-C4-C5 0°; C7-C8-N9-S10 -15°; C8-N9-S10-O11 -17°; N9-S10-C13-C14 63°; S10 on C13 equatorial; hydrogen bond O3-H···N19 2.03 Å	0.00
2	O1-C2-O3-H20 -180°; O1-C2-C4-C5 -1°; C7-C8-N9-S10 34°; C8-N9-S10-O11 175°; N9-S10-C13-C14 -172°; S10 on C13 axial; hydrogen bond O3-H···N19 2.04 Å	1.29
3	O1-C2-O3-H20 -180°; O1-C2-C4-C5 -1°; C7-C8-N9-S10 38°; C8-N9-S10-O11 -56°; N9-S10-C13-C14 61°; S10 on C13 axial; hydrogen bond O3-H···N19 2.04 Å	1.30
4	O1-C2-O3-H20 0°; O1-C2-C4-C5 -1°; C7-C8-N9-S10 24°; C8-N9-S10-O11 142°; N9-S10-C13-C14 -175°; S10 on C13 equatorial	1.53

**O=C(O)c1cncc(O[C@H](S)CCO)c1F**

conformer	shape	energy above the lowest (kcal/mol)
1	O1-C2-O3-H17 0°; O1-C2-C4-C5 -176°; C7-C8-O9-C10 108°; C8-O9-C10-S11 -71°; O9-C10-S11-H21 -73°	0.00
2	O1-C2-O3-H17 0°; O1-C2-C4-C5 7°; C7-C8-O9-C10 111°; C8-O9-C10-S11 -67°; O9-C10-S11-H21 -74°	0.05
3	O1-C2-O3-H17 0°; O1-C2-C4-C5 179°; C7-C8-O9-C10 -1°; C8-O9-C10-S11 -72°; O9-C10-S11-H21 -69°	0.24
4	O1-C2-O3-H17 0°; O1-C2-C4-C5 -3°; C7-C8-O9-C10 3°; C8-O9-C10-S11 -72°; O9-C10-S11-H21 -72°	0.34
5	O1-C2-O3-H17 0°; O1-C2-C4-C5 -2°; C7-C8-O9-C10 -4°; C8-O9-C10-S11 -71°; O9-C10-S11-H21 -66°	0.46

**O=C(O)c1cncc2c(/C=N/O)cncc12**

conformer	shape	energy above the lowest (kcal/mol)
1	O1-C2-O3-H17 0°; O1-C2-C4-C5 176°; C8-C9-C10-N11 1°; C10-N11-O12-H21 -180°	0.00
2	O1-C2-O3-H17 -1°; O1-C2-C4-C5 165°; C8-C9-C10-N11 151°; C10-N11-O12-H21 178°	1.21
3	O1-C2-O3-H17 0°; O1-C2-C4-C5 -23°; C8-C9-C10-N11 -4°; C10-N11-O12-H21 179°	1.39
4	O1-C2-O3-H17 0°; O1-C2-C4-C5 -21°; C8-C9-C10-N11 152°; C10-N11-O12-H21 178°	2.47

**O=C(O)c1cncc2c(/C=N\O)cncc12**

conformer	shape	energy above the lowest (kcal/mol)
1	O1-C2-O3-H17 -1°; O1-C2-C4-C5 168°; C8-C9-C10-N11 -59°; C10-N11-O12-H21 -178°	0.00
2	O1-C2-O3-H17 -1°; O1-C2-C4-C5 167°; C8-C9-C10-N11 141°; C10-N11-O12-H21 -177°	0.56

**O=C(O)c1cnccc1C(=O)NCCO/C=N/O**

conformer	shape	energy above the lowest (kcal/mol)
1	O1-C2-O3-H19 1°; O1-C2-C4-C5 -140°; C8-C9-C10-O11 -31°; C9-C10-N12-C13 178°; C10-N12-C13-C14 -82°; hydrogen bond N12-H···O1 1.84 Å	0.00
2	O1-C2-O3-H19 -177°; O1-C2-C4-C5 -25°; C8-C9-C10-O11 -133°; C9-C10-N12-C13 -175°; C10-N12-C13-C14 77°; hydrogen bond O3-H···O11 1.66 Å	0.15
3	O1-C2-O3-H19 1°; O1-C2-C4-C5 -140°; C8-C9-C10-O11 -23°; C9-C10-N12-C13 -178°; C10-N12-C13-C14 79°; hydrogen bond N12-H···O1 1.81 Å	0.50
4	O1-C2-O3-H19 0°; O1-C2-C4-C5 -161°; C8-C9-C10-O11 -99°; C9-C10-N12-C13 170°; C10-N12-C13-C14 -91°	0.64
5	O1-C2-O3-H19 0°; O1-C2-C4-C5 153°; C8-C9-C10-O11 107°; C9-C10-N12-C13 178°; C10-N12-C13-C14 -92°	1.11

**O=C(O)c1cnccc1C(=O)NCCO/C=N\O**

conformer	shape	energy above the lowest (kcal/mol)
1	O1-C2-O3-H19 -10°; O1-C2-C4-C5 -103°; C8-C9-C10-O11 -37°; C9-C10-N12-C13 165°; C10-N12-C13-C14 -68°; hydrogen bond O3-H···O18 1.80 Å; hydrogen bond N12-H···O1 1.97 Å	0.00
2	O1-C2-O3-H19 7°; O1-C2-C4-C5 48°; C8-C9-C10-O11 50°; C9-C10-N12-C13 -174°; C10-N12-C13-C14 141°; hydrogen bond O3-H···O18 1.83 Å	1.96
3	O1-C2-O3-H19 0°; O1-C2-C4-C5 157°; C8-C9-C10-O11 -64°; C9-C10-N12-C13 160°; C10-N12-C13-C14 172°; hydrogen bond N12-H···O18 2.29 Å	2.98
4	O1-C2-O3-H19 1°; O1-C2-C4-C5 -160°; C8-C9-C10-O11 -101°; C9-C10-N12-C13 170°; C10-N12-C13-C14 -81°	3.75